**Computed bond lengths and angles of C=C[C@]1([C@H](O)[C@H]2CC[C@H](Cl)OC2)CNCS1 (gas phase, atoms numbered as in the SMILES, hydrogens last)**

bond: length (Å)
- C1=C2: 1.331
- C2-C3: 1.505
- C3-C4: 1.547
- C4-O5: 1.413
- C4-C6: 1.529
- C6-C7: 1.534
- C7-C8: 1.534
- C8-C9: 1.510
- C9-Cl10: 1.842
- C9-O11: 1.377
- O11-C12: 1.435
- C3-C13: 1.556
- C13-N14: 1.448
- N14-C15: 1.436
- C15-S16: 1.864
- S16-C3: 1.828
- C12-C6: 1.519
- C1-H17: 1.081
- C1-H18: 1.080
- C2-H19: 1.088
- C4-H20: 1.097
- O5-H21: 0.967
- C6-H22: 1.091
- C7-H23: 1.090
- C7-H24: 1.089
- C8-H25: 1.093
- C8-H26: 1.088
- C9-H27: 1.084
- C12-H28: 1.092
- C12-H29: 1.088
- C13-H30: 1.090
- C13-H31: 1.089
- N14-H32: 1.014
- C15-H33: 1.087
- C15-H34: 1.085

angle: value (degrees)
- C1-C2-C3: 127.6
- C2-C3-C4: 110.4
- C2-C3-C13: 108.6
- C2-C3-S16: 113.7
- C4-C3-C13: 109.0
- C4-C3-S16: 111.8
- C13-C3-S16: 103.0
- C3-C4-O5: 111.3
- C3-C4-C6: 114.6
- O5-C4-C6: 112.3
- C4-C6-C7: 114.8
- C4-C6-C12: 109.6
- C7-C6-C12: 109.3
- C6-C7-C8: 110.8